# Computed geometry of C=C/C=C(\C(N)=O)C(=O)S(C)(=O)=O, C7H9NO4S (gas phase, Å, at the energy minimum)

22
C=C/C=C(\C(N)=O)C(=O)S(C)(=O)=O
C 0.4224 -2.9726 2.1583
C -0.0824 -2.5393 0.9923
C 0.0578 -1.1452 0.6414
C -0.3842 -0.5052 -0.4745
C -1.0862 -1.2491 -1.5851
N -1.8554 -0.5095 -2.4143
O -0.9795 -2.4578 -1.7004
C -0.1717 0.9417 -0.5720
O -0.6393 1.6933 -1.4009
S 0.9526 1.7616 0.6564
C 0.9903 3.4104 0.0336
O 0.2990 1.7713 1.9342
O 2.2583 1.1847 0.5233
H 0.9366 -2.2988 2.8314
H 0.3346 -4.0067 2.4563
H -0.5814 -3.2036 0.3070
H 0.5527 -0.5519 1.4002
H -2.2643 -0.9939 -3.1929
H -1.7998 0.4941 -2.4050
H -0.0113 3.8254 0.0414
H 1.4154 3.4140 -0.9641
H 1.6359 3.9371 0.7335

Rotational constants (GHz): 0.970, 0.561, 0.387